Computed enthalpies of isomers (gas phase, 298.15 K)

C16H27N7O (±1 kcal/mol)

| isomer | ΔH relative to the lowest isomer listed (kcal/mol) |
| --- | --- |
| C[C@H]1[C@H]2CCCCC[C@H]2N(C(N)=O)CN1CN/C=C\c1ncn[nH]1 | 0.0 |
| C[C@H](CN1CCC1)c1nnnn1C(=O)N[C@H]1C[C@@H](N(C)C)[C@H]2C[C@H]21 | 65.1 |

C11H13N (±0.2 kcal/mol)

| isomer | ΔH relative to the lowest isomer listed (kcal/mol) |
| --- | --- |
| N/C=C(/c1ccccc1)C1CC1 | 0.0 |
| N/C=C(\c1ccccc1)C1CC1 | 1.1 |